# Enthalpies of isomers (computed, isolated molecules, 298.15 K)

## C8H8BrF4N3O2S (±0.3 kcal/mol)

| isomer | enthalpy above the lowest of these (kcal/mol) |
| --- | --- |
| C[C@@]1(C#N)[C@@H](/C(Br)=C(\F)C(F)(F)F)N[C@H]1S(N)(=O)=O | 4.0 |
| C[C@@]1(C#N)[C@@H](/C(Br)=C(/F)C(F)(F)F)N[C@H]1S(N)(=O)=O | 3.0 |
| C[C@@]1(C#N)[C@H](/C(Br)=C(\F)C(F)(F)F)N[C@@H]1S(N)(=O)=O | 1.0 |
| C[C@@]1(C#N)[C@@H](/C(Br)=C(/F)C(F)(F)F)N[C@@H]1S(N)(=O)=O | 0.0 |

## C6H8FNO3 (±0.2 kcal/mol)

| isomer | enthalpy above the lowest of these (kcal/mol) |
| --- | --- |
| C=C[C@@H](CF)O/C=C\[N+](=O)[O-] | 2.8 |
| C=C[C@@H](CF)O/C=C/[N+](=O)[O-] | 0.0 |

## C7H6N2O (±0.5 kcal/mol)

| isomer | enthalpy above the lowest of these (kcal/mol) |
| --- | --- |
| Nc1ccc(C#[N+][O-])cc1 | 4.6 |
| C=C(C#N)CO/C=C/C#N | 0.0 |

## C13H23F3N2O3S (±0.3 kcal/mol)

| isomer | enthalpy above the lowest of these (kcal/mol) |
| --- | --- |
| CN(O)[C@@]1(O)C[C@@H]2CNCCS[C@@H]2[C@H](CO)C[C@H]1C(F)(F)F | 5.4 |
| CN(O)[C@@]1(O)C[C@@H]2CNCCS[C@@H]2[C@H](CO)C[C@@H]1C(F)(F)F | 4.8 |
| CN(O)[C@@]1(O)C[C@@H]2CNCCS[C@H]2[C@@H](CO)C[C@H]1C(F)(F)F | 4.4 |
| CN(O)[C@@]1(O)C[C@H]2CNCCS[C@@H]2[C@@H](CO)C[C@@H]1C(F)(F)F | 0.0 |

## C10H15NO3 (±0.2 kcal/mol)

| isomer | enthalpy above the lowest of these (kcal/mol) |
| --- | --- |
| C=C[C@@H](OC/C=C/NC(C)=O)C(C)=O | 3.5 |
| C=C[C@@H](OC/C=C\NC(C)=O)C(C)=O | 0.0 |

## C12H10ClF3O (±0.3 kcal/mol)

| isomer | enthalpy above the lowest of these (kcal/mol) |
| --- | --- |
| C=CO[C@@H](/C=C\c1ccc(Cl)cc1)C(F)(F)F | 0.8 |
| C=CO[C@@H](/C=C/c1ccc(Cl)cc1)C(F)(F)F | 0.0 |

## C7H6N2S (±0.5 kcal/mol)

| isomer | enthalpy above the lowest of these (kcal/mol) |
| --- | --- |
| N#C[C@@H]1CN1c1cccs1 | 14.9 |
| N#CN1C[C@@H]1c1cccs1 | 14.9 |
| N#C[C@@H]1N[C@H]1c1cccs1 | 6.5 |
| N#C/C=N\Cc1cccs1 | 0.0 |

## C5H7NO4 (±0.2 kcal/mol)

| isomer | enthalpy above the lowest of these (kcal/mol) |
| --- | --- |
| O=C[C@@H]1CO[C@H]([N+](=O)[O-])C1 | 0.3 |
| O=C[C@@H]1CO[C@@H]([N+](=O)[O-])C1 | 0.0 |